# Vibrations (computed, gas phase, harmonic)

## C[S@](=O)CC(=O)/C=C(\O)CC#N, C7H9NO3S

Harmonic vibrations (cm^-1): 17, 48, 53, 89, 107, 170, 179, 199, 232, 283, 318, 348, 352, 374, 431, 464, 538, 563, 607, 686, 707, 775, 820, 869, 935, 937, 956, 956, 960, 988, 1000, 1097, 1146, 1198, 1220, 1235, 1270, 1335, 1341, 1410, 1448, 1451, 1458, 1470, 1482, 1644, 1692, 2310, 3050, 3064, 3077, 3108, 3149, 3156, 3165, 3194, 3238
Zero-point energy: 97.7 kcal/mol
Entropy at 298.15 K (vibrations below 60 cm^-1 counted as 60): 477.2 J/(mol K)
Rotational constants (GHz): 1.284, 0.481, 0.392

## CC#C[C@H](C=O)Cc1ccccc1, C12H12O

Harmonic vibrations (cm^-1): 22, 25, 43, 56, 89, 104, 162, 188, 246, 300, 312, 344, 411, 453, 489, 516, 560, 629, 649, 710, 713, 768, 847, 857, 867, 922, 960, 986, 1004, 1019, 1030, 1050, 1056, 1059, 1078, 1109, 1172, 1182, 1196, 1199, 1235, 1269, 1320, 1340, 1360, 1367, 1413, 1420, 1488, 1491, 1491, 1492, 1534, 1633, 1655, 1783, 2316, 2947, 2999, 3049, 3064, 3115, 3124, 3126, 3166, 3176, 3186, 3195, 3207
Zero-point energy: 127.7 kcal/mol
Entropy at 298.15 K (vibrations below 60 cm^-1 counted as 60): 483.1 J/(mol K)
Rotational constants (GHz): 1.024, 0.536, 0.383